## Proton affinities, calculated (isolated molecules, 298.15 K, ±0.6 kcal/mol)

### C#CN1CCC(CN)CC1=O

ion formed,atom,proton affinity (kcal/mol)
C#CN1CCC(C[NH3+])CC1=O,N,221.4
C#CN1CCC(CN)CC1=[OH+],O,219.1

### C#CN1CCC(Cc2ccccc2)CC1=O

ion formed,atom,proton affinity (kcal/mol)
C#CN1CCC(Cc2ccccc2)CC1=[OH+],O,217.0